**Geometry of CS(=O)(=O)N1CCC([N+](=O)[O-])CC1, C6H12N2O4S, calculated (isolated molecules, Å, at the energy minimum)**

25
C6H12N2O4S
O -1.557 -0.067 -4.000
O 1.996 -1.034 2.401
C -0.144 1.295 -1.273
C -0.598 -0.024 -1.876
H -1.251 1.075 0.563
N 0.606 0.070 0.692
H -0.092 -2.119 -1.783
C -0.207 1.200 0.244
C 0.259 -1.173 -1.371
H -0.783 2.109 -1.615
O 1.599 1.421 2.498
S 1.141 0.096 2.241
H 1.289 -1.015 -1.685
H -0.999 0.628 3.081
N -0.515 0.052 -3.372
C 0.186 -1.221 0.148
H 0.189 2.104 0.697
H 0.880 1.498 -1.586
H 0.853 -1.985 0.535
H -0.716 -1.143 3.007
C -0.286 -0.175 3.249
H 0.051 -0.164 4.282
H -1.652 -0.203 -1.673
H -0.840 -1.458 0.462
O 0.588 0.231 -3.862

Rotational constants (GHz): 1.965, 0.344, 0.334